Bond strengths (calculated, gas phase, 298.15 K, some bonds left out, ±2 kJ/mol)

**O=C(O)CC1CC1c1ccc(Cl)cc1**

bond: radicals formed | bond dissociation enthalpy (kJ/mol)
C-O: O=[C]CC1CC1c1ccc(Cl)cc1 + [OH] | 459.3
C-C: O=[C]O + [CH2]C1CC1c1ccc(Cl)cc1 | 375.9
C-C: [CH2]C(=O)O + Clc1ccc(C2[CH]C2)cc1 | 396.8
C-C: O=C(O)CC1[CH]C1 + Clc1cc[c]cc1 | 477.2
C-Cl: O=C(O)CC1CC1c1cc[c]cc1 + [Cl] | 406.9
O-H: [O]C(=O)CC1CC1c1ccc(Cl)cc1 + [H] | 459.3
C-H: O=C(O)[CH]C1CC1c1ccc(Cl)cc1 + [H] | 377.7
C-H: O=C(O)C[C]1CC1c1ccc(Cl)cc1 + [H] | 449.3
C-H: O=C(O)CC1[CH]C1c1ccc(Cl)cc1 + [H] | 455.0
C-H: O=C(O)CC1C[C]1c1ccc(Cl)cc1 + [H] | 405.6
C-H: O=C(O)CC1CC1c1[c]cc(Cl)cc1 + [H] | 470.4
C-H: O=C(O)CC1CC1c1c[c]c(Cl)cc1 + [H] | 478.0

**O=CC1CC1**

C-C: [CH]=O + [CH]1CC1 | 397.7
C-H: O=[C]C1CC1 + [H] | 374.9
C-H: O=C[C]1CC1 + [H] | 437.5
C-H: O=CC1[CH]C1 + [H] | 458.1

**O=CC1CC1CCl**

C-C: [CH]=O + ClCC1[CH]C1 | 396.8
C-C: O=CC1[CH]C1 + [CH2]Cl | 410.4
C-Cl: [CH2]C1CC1C=O + [Cl] | 339.4
C-H: O=[C]C1CC1CCl + [H] | 377.1
C-H: O=C[C]1CC1CCl + [H] | 438.4
C-H: O=CC1[CH]C1CCl + [H] | 459.3
C-H: O=CC1C[C]1CCl + [H] | 449.5
C-H: O=CC1CC1[CH]Cl + [H] | 395.6

**O=CC1CC1c1ccc([N+](=O)[O-])cc1**

C-C: [CH]=O + O=[N+]([O-])c1ccc(C2[CH]C2)cc1 | 393.8
C-C: O=CC1[CH]C1 + O=[N+]([O-])c1cc[c]cc1 | 477.3
C-H: O=[C]C1CC1c1ccc([N+](=O)[O-])cc1 + [H] | 377.1
C-H: O=C[C]1CC1c1ccc([N+](=O)[O-])cc1 + [H] | 446.8
C-H: O=CC1[CH]C1c1ccc([N+](=O)[O-])cc1 + [H] | 459.4
C-H: O=CC1C[C]1c1ccc([N+](=O)[O-])cc1 + [H] | 409.0
C-H: O=CC1CC1c1[c]cc([N+](=O)[O-])cc1 + [H] | 476.2
C-H: O=CC1CC1c1c[c]c([N+](=O)[O-])cc1 + [H] | 483.2